**Isomers, computed (isolated molecules, 298.15 K)**

**C9H17NO2 (±0.9 kJ/mol)**

isomer	enthalpy above the lowest of these (kJ/mol)
CC(C)(C)[C@@H]1CC[C@H]([N+](=O)[O-])C1	0.0
CC(C)(C)[C@@H]1CC[C@@H]([N+](=O)[O-])C1	0.6

**C19H27N3O2 (±1.4 kJ/mol)**

isomer	enthalpy above the lowest of these (kJ/mol)
CN[C@@H]1NC[C@@H]2[C@@H]1C[C@H]2[C@H](O)c1cccc2c1CC[C@H](/C=N/O)C2	0.0
CN[C@@H]1NC[C@@H]2[C@@H]1C[C@H]2[C@@H](O)c1cccc2c1CC[C@H](/C=N/O)C2	7.4

**C7H13NO4 (±2 kJ/mol)**

isomer	enthalpy above the lowest of these (kJ/mol)
CCCNC(=O)OCOC(C)=O	0.0
CC(C)COC(=O)[C@@H](O)C(N)=O	5.4
CC(=O)O[C@@H](CCCO)C(N)=O	9.1
CC(=O)N[C@@H](CCO)OC(C)=O	11.2
CC(=O)C[C@@H](O)[C@H](O)NC(C)=O	21.8
CCCOC(=O)[C@@H](N)OC(C)=O	29.7
COC[C@@H](CNC(C)=O)C(=O)O	29.7
N=C(CCCO)OCCC(=O)O	65.9
COCN(C)C(=O)CC(=O)OC	112.6
CC(C)(C)CC(=O)OC[N+](=O)[O-]	303.6
CC(C)CC(=O)C[C@@H](O)[N+](=O)[O-]	326.7
C=CCC(C[N+](=O)[O-])(OC)OC	475.2

**C11H9N3O (±1 kJ/mol)**

isomer	enthalpy above the lowest of these (kJ/mol)
C=Cc1ccccc1/C=N/c1ncno1	0.0
C=Cc1ccccc1/C=N\c1ncno1	18.8

**C12H12N2OS (±1.1 kJ/mol)**

isomer	enthalpy above the lowest of these (kJ/mol)
CSc1cnc(C)c2c(/C=N/O)cccc12	0.0
CSc1cnc(C)c2c(/C=N\O)cccc12	6.1

**C15H18N2 (±3 kJ/mol)**

isomer	enthalpy above the lowest of these (kJ/mol)
CC(C)(C)c1cc(N)nc(-c2ccccc2)c1	0.0
Cc1ccc([C@@H](N)Cc2ccc(N)cc2)cc1	36.9
CC(C)(C)c1cnc(Cc2ccccc2)cn1	64.0
Cc1cc(Cc2ccccc2)nc(N(C)C)c1	69.5
CN(C)Cc1cccc(-c2ccc(N)cc2)c1	85.8
CN(C)c1cccc(Cc2ccc(N)cc2)c1	90.9

**C4H4ClNO2 (±1.5 kJ/mol)**

isomer	enthalpy above the lowest of these (kJ/mol)
O=C(O)/N=C/C=C/Cl	0.0
O=C(O)/C=C/C=N/Cl	74.0
OCc1cc(Cl)on1	135.8
OCc1cc(Cl)no1	136.7
COc1cc(Cl)on1	156.9
CC#CN(Cl)C(=O)O	201.8

**C16H22N2O2 (±1.3 kJ/mol)**

isomer	enthalpy above the lowest of these (kJ/mol)
O=C(Nc1cccnc1)[C@@]12CCCCC[C@@H]1COCC2	0.0
O=C(Nc1cccnc1)[C@@]12CCCCC[C@H]1COCC2	3.2